# Computed bond lengths and angles (isolated molecules, atoms numbered as in the SMILES, hydrogens last)

## C[C@H](C#N)[C@]1(/C=N/O)c2nnoc2[C@@H](C(=O)N/C=N/O)S[C@@H]1C#N

bond,length (Å)
C1-C2,1.533
C2-C3,1.469
C3#N4,1.157
C2-C5,1.559
C5-C6,1.510
C6=N7,1.271
N7-O8,1.375
C5-C9,1.497
C9:N10,1.378
N10:N11,1.254
N11:O12,1.430
O12:C13,1.331
C13-C14,1.480
C14-C15,1.542
C15=O16,1.208
C15-N17,1.365
N17-C18,1.378
C18=N19,1.278
N19-O20,1.400
C14-S21,1.835
S21-C22,1.817
C22-C23,1.464
C23#N24,1.157
C22-C5,1.566
C13:C9,1.355

angle,value (degrees)
C1-C2-C3,109.2
C1-C2-C5,113.8
C3-C2-C5,108.7
C2-C3-N4,176.8
C2-C5-C6,109.3
C2-C5-C9,111.1
C2-C5-C22,110.0
C6-C5-C9,113.0
C6-C5-C22,108.3
C9-C5-C22,105.0
C5-C6-N7,118.9
C6-N7-O8,114.0
C5-C9-N10,126.6
C5-C9-C13,127.0

## C#Cn1nc(C(=O)OC)c(CCNc2nc(Cl)no2)c1N

bond,length (Å)
C1#C2,1.203
C2-N3,1.349
N3:N4,1.359
N4:C5,1.327
C5-C6,1.476
C6=O7,1.215
C6-O8,1.325
O8-C9,1.434
C5:C10,1.419
C10-C11,1.493
C11-C12,1.536
C12-N13,1.455
N13-C14,1.341
C14:N15,1.313
N15:C16,1.362
C16-Cl17,1.697
C16:N18,1.300
N18:O19,1.423
C10:C20,1.374
C20-N21,1.382
C20:N3,1.376
O19:C14,1.335

angle,value (degrees)
C1-C2-N3,176.3
C2-N3-N4,121.6
C2-N3-C20,125.5
N4-N3-C20,112.9
N3-N4-C5,103.2
N4-C5-C6,120.6
N4-C5-C10,113.5
C6-C5-C10,125.7
C5-C6-O7,122.6
C5-C6-O8,113.4
O7-C6-O8,124.0
C6-O8-C9,114.6
C5-C10-C11,128.9
C5-C10-C20,103.8

## COCC[C@H](CO)CCl

bond,length (Å)
C1-O2,1.414
O2-C3,1.421
C3-C4,1.514
C4-C5,1.530
C5-C6,1.531
C6-O7,1.408
C5-C8,1.522
C8-Cl9,1.790

angle,value (degrees)
C1-O2-C3,111.6
O2-C3-C4,110.5
C3-C4-C5,117.1
C4-C5-C6,114.3
C4-C5-C8,110.1
C6-C5-C8,107.2
C5-C6-O7,113.8
C5-C8-Cl9,112.7